Bonds broken and formed, computed (isolated molecules, 298.15 K, bond dissociation enthalpies in kJ/mol, from a machine-learned potential, ±2 kJ/mol)

C#CCCC(CN)CCO + BrBr → NCBr + C#CCCC(Br)CCO: ΔH -50 kJ/mol
  broken: C-C in C#CCCC(CN)CCO 337, Br-Br in BrBr 192
  formed: C-Br in NCBr 285, C-Br in C#CCCC(Br)CCO 294

CC(=O)c1cnc(C(=O)O)cn1 + N → NO + CC(=O)c1cnc(C=O)cn1: ΔH 261 kJ/mol
  broken: O-C in CC(=O)c1cnc(C(=O)O)cn1 469, N-H in N 449
  formed: O-N in NO 266, C-H in CC(=O)c1cnc(C=O)cn1 391